# Reaction enthalpies from bond strengths, calculated (gas phase, 298.15 K, bond dissociation enthalpies in kJ/mol, ±2 kJ/mol)

NC1CCC(F)C1 + O → NC1CCC(F)C1O + [H][H]; broken C-H in NC1CCC(F)C1 410.7, O-H in O 496.4; formed C-O in NC1CCC(F)C1O 399.9, H-H in [H][H] 435.4; ΔH 907.1 - 835.3 = 71.8 kJ/mol

CCC(N)=O + OO → CCC(=O)NO + O; broken N-H in CCC(N)=O 466.7, O-O in OO 209.5; formed N-O in CCC(=O)NO 292.4, H-O in O 496.4; ΔH 676.2 - 788.8 = -112.6 kJ/mol

CC(CN)CCC(=O)O + [H][H] → CCCCC(=O)O + CN; broken C-C in CC(CN)CCC(=O)O 339.4, H-H in [H][H] 435.4; formed C-H in CCCCC(=O)O 413.6, C-H in CN 387.8; ΔH 774.8 - 801.4 = -26.6 kJ/mol

COC(=O)C1OCC1F + Cl → COC(=O)C1OCC1(F)Cl + [H][H]; broken C-H in COC(=O)C1OCC1F 427.5, Cl-H in Cl 431.1; formed C-Cl in COC(=O)C1OCC1(F)Cl 361.5, H-H in [H][H] 435.4; ΔH 858.6 - 796.9 = 61.7 kJ/mol

CCCC(=O)NCSC + S → CCS + CSCNC(C)=O; broken C-C in CCCC(=O)NCSC 359.4, S-H in S 380.5; formed C-S in CCS 310.7, C-H in CSCNC(C)=O 411.6; ΔH 739.9 - 722.3 = 17.6 kJ/mol

CC(=O)CCC(O)CO + O → CO + O=CCCC(O)CO; broken C-C in CC(=O)CCC(O)CO 360.7, O-H in O 496.4; formed C-O in CO 384.1, C-H in O=CCCC(O)CO 372.6; ΔH 857.1 - 756.7 = 100.4 kJ/mol